## Computed enthalpies of homolysis of OCc1cc(-c2ccccc2)[nH]n1 (gas phase, 298.15 K, machine-learned potential, ±2 kJ/mol)

| bond | radicals formed | enthalpy of homolysis (kJ/mol) |
| --- | --- | --- |
| C-O | [OH] + [CH2]c1cc(-c2ccccc2)[nH]n1 | 351 |
| C-C | [CH2]O + [c]1cc(-c2ccccc2)[nH]n1 | 441 |
| C-C | OCc1c[c][nH]n1 + [c]1ccccc1 | 526 |
| O-H | [O]Cc1cc(-c2ccccc2)[nH]n1 + [H] | 443 |
| C-H | O[CH]c1cc(-c2ccccc2)[nH]n1 + [H] | 348 |
| C-H | OCc1[c]c(-c2ccccc2)[nH]n1 + [H] | 504 |
| C-H | OCc1cc(-c2[c]cccc2)[nH]n1 + [H] | 469 |
| C-H | OCc1cc(-c2c[c]ccc2)[nH]n1 + [H] | 472 |
| C-H | OCc1cc(-c2cc[c]cc2)[nH]n1 + [H] | 473 |
| N-H | OCC1=N[N]C(c2ccccc2)=C1 + [H] | 416 |